Computed tautomeric equilibria (gas phase, 298.15 K, from a machine-learned potential, ±0.014 eV)

tautomer A: tautomer B | ΔH (A to B) (eV) | ΔG (A to B) (eV)
- CCCCCC=O: CCCCC=CO | 0.384 | 0.380